Vibrations, computed (gas phase, harmonic):

CC(C)(C)c1cc2ccc(N)cc2o1, C12H15NO

Frequencies (harmonic, cm-1): 46, 70, 136, 162, 222, 235, 257, 267, 281, 288, 290, 310, 350, 356, 420, 426, 451, 476, 535, 574, 618, 648, 674, 699, 753, 780, 804, 822, 828, 848, 865, 946, 949, 949, 960, 967, 977, 1051, 1054, 1104, 1120, 1147, 1183, 1206, 1247, 1252, 1266, 1325, 1328, 1349, 1387, 1397, 1401, 1428, 1484, 1485, 1495, 1497, 1508, 1509, 1527, 1538, 1632, 1646, 1662, 1682, 3031, 3032, 3036, 3108, 3110, 3113, 3115, 3123, 3126, 3175, 3196, 3198, 3262, 3561, 3662
Zero-point energy: 154.4 kcal/mol
Entropy at 298.15 K (vibrations below 60 cm^-1 counted as 60): 464.8 J/(mol K)
Rotational constants (GHz): 1.896, 0.371, 0.333

CC(C)(C)c1cc2ccc(O)cc2o1, C12H14O2

Frequencies (harmonic, cm-1): 46, 70, 136, 166, 223, 237, 268, 282, 287, 291, 314, 315, 358, 359, 429, 431, 454, 475, 535, 577, 635, 649, 701, 754, 777, 796, 821, 823, 861, 864, 941, 947, 949, 960, 967, 980, 1051, 1054, 1114, 1137, 1160, 1198, 1218, 1247, 1249, 1266, 1318, 1330, 1346, 1390, 1398, 1401, 1428, 1483, 1484, 1495, 1497, 1508, 1509, 1527, 1542, 1638, 1649, 1679, 3032, 3033, 3037, 3109, 3110, 3114, 3116, 3124, 3127, 3169, 3198, 3224, 3263, 3848
Zero-point energy: 146.5 kcal/mol
Entropy at 298.15 K (vibrations below 60 cm^-1 counted as 60): 460.9 J/(mol K)
Rotational constants (GHz): 1.901, 0.370, 0.332

CC(C)(C)c1cc2ccc(S)cc2o1, C12H14OS

Frequencies (harmonic, cm-1): 43, 65, 70, 122, 140, 220, 228, 235, 268, 277, 287, 296, 323, 352, 391, 408, 415, 455, 534, 545, 610, 639, 704, 705, 756, 802, 808, 830, 860, 872, 924, 944, 950, 958, 959, 965, 968, 1051, 1054, 1087, 1118, 1149, 1201, 1241, 1247, 1266, 1270, 1313, 1338, 1371, 1398, 1402, 1428, 1458, 1485, 1495, 1496, 1506, 1508, 1509, 1527, 1618, 1638, 1660, 2714, 3033, 3033, 3037, 3110, 3112, 3115, 3117, 3124, 3128, 3185, 3201, 3207, 3265
Zero-point energy: 143.2 kcal/mol
Entropy at 298.15 K (vibrations below 60 cm^-1 counted as 60): 485.2 J/(mol K)
Rotational constants (GHz): 1.743, 0.290, 0.263